Computed enthalpies of isomers of C13H14F3N (gas phase, 298.15 K, ±1.1 kJ/mol)

{"isomer": "FC(F)(F)c1ccc(C/N=C/C2CCC2)cc1", "relative_enthalpy_kj_per_mol": 0.0}
{"isomer": "FC(F)(F)c1ccc(C/N=C\\C2CCC2)cc1", "relative_enthalpy_kj_per_mol": 12.0}